Electron affinities of radicals (computed, gas phase, 298.15 K, machine-learned potential, ±0.02 eV):

radical: anion; electron affinity (eV)
- CN(CF)C(=O)[CH]CO: CN(CF)C(=O)[CH-]CO; 2.154
- N#CC1CCC[CH]C1=O: N#CC1CCC[CH-]C1=O; 2.163
- [CH2]S(=O)CC(=O)C=[N+]=[N-]: [CH2-]S(=O)CC(=O)C=[N+]=[N-]; 2.231
- CN(CF)C(=O)CC[O]: CN(CF)C(=O)CC[O-]; 2.566
- N#C[C]1CCCCC1=O: N#C[C-]1CCCCC1=O; 2.589
- CS(=O)[CH]C(=O)C=[N+]=[N-]: CS(=O)[CH-]C(=O)C=[N+]=[N-]; 2.842